Bond strengths, computed (gas phase, 298.15 K, machine-learned potential, ±2 kJ/mol)

**Cc1ncc(S)cn1**

bond: radicals formed | bond dissociation enthalpy (kJ/mol)
C-H: Cc1n[c]c(S)cn1 + [H] | 442
C-C: [CH3] + Sc1cn[c]nc1 | 432
C-H: [CH2]c1ncc(S)cn1 + [H] | 382
C-S: Cc1nc[c]cn1 + [SH] | 370
S-H: Cc1ncc([S])cn1 + [H] | 335

**CC(=O)OCN(C=O)CN**

N-H: CC(=O)OCN(C=O)C[NH] + [H] | 426
C-O: C[C]=O + NCN(C=O)C[O] | 420
C-H: [CH2]C(=O)OCN(C=O)CN + [H] | 412
C-H: CC(=O)O[CH]N(C=O)CN + [H] | 409
C-N: CC(=O)OC[N]CN + [CH]=O | 404
C-N: [CH2]OC(C)=O + NC[N]C=O | 403
C-H: CC(=O)OCN([C]=O)CN + [H] | 399
C-C: [CH3] + NCN(C=O)CO[C]=O | 396
C-H: CC(=O)OCN([CH]N)C=O + [H] | 391
C-N: CC(=O)OC[N]C=O + [CH2]N | 387
C-O: CC([O])=O + [CH2]N(C=O)CN | 355
C-N: [CH2]N(C=O)COC(C)=O + [NH2] | 350

**COc1ccc(C(N)COC(C)=O)cc1**

C-H: COc1[c]cc(C(N)COC(C)=O)cc1 + [H] | 474
C-H: COc1c[c]c(C(N)COC(C)=O)cc1 + [H] | 472
C-O: C[O] + CC(=O)OCC(N)c1cc[c]cc1 | 426
N-H: COc1ccc(C([NH])COC(C)=O)cc1 + [H] | 424
C-H: COc1ccc(C(N)[CH]OC(C)=O)cc1 + [H] | 419
C-O: COc1ccc(C(N)C[O])cc1 + C[C]=O | 415
C-H: [CH2]C(=O)OCC(N)c1ccc(OC)cc1 + [H] | 412
C-H: [CH2]Oc1ccc(C(N)COC(C)=O)cc1 + [H] | 408
C-C: COc1cc[c]cc1 + CC(=O)OC[CH]N | 396
C-C: COc1ccc(C(N)CO[C]=O)cc1 + [CH3] | 393
C-O: [CH2]C(N)c1ccc(OC)cc1 + CC([O])=O | 379
C-H: COc1ccc([C](N)COC(C)=O)cc1 + [H] | 337
C-N: COc1ccc([CH]COC(C)=O)cc1 + [NH2] | 320
C-C: COc1ccc([CH]N)cc1 + [CH2]OC(C)=O | 306
C-O: [CH3] + CC(=O)OCC(N)c1ccc([O])cc1 | 270

**ONc1ccccc1Br**

C-H: ONc1[c]cccc1Br + [H] | 477
C-H: ONc1ccc[c]c1Br + [H] | 476
C-H: ONc1cc[c]cc1Br + [H] | 476
C-H: ONc1c[c]ccc1Br + [H] | 473
C-N: [NH]O + Brc1[c]cccc1 | 361
C-Br: ONc1[c]cccc1 + [Br] | 349
N-H: O[N]c1ccccc1Br + [H] | 320
O-H: [O]Nc1ccccc1Br + [H] | 302
N-O: [OH] + [NH]c1ccccc1Br | 210

**O=C(O)CN1CC1**

O-H: [O]C(=O)CN1CC1 + [H] | 463
C-O: O=[C]CN1CC1 + [OH] | 460
C-H: O=C(O)CN1[CH]C1 + [H] | 442
C-C: O=[C]O + [CH2]N1CC1 | 365
C-H: O=C(O)[CH]N1CC1 + [H] | 360
C-N: [CH2]C(=O)O + C1C[N]1 | 310

**C=CCC=NCN(C)C**

C-H: [CH]=CCC=NCN(C)C + [H] | 465
C-H: C=[C]CC=NCN(C)C + [H] | 452
C-H: C=CC[C]=NCN(C)C + [H] | 406
C-H: [CH2]N(C)CN=CCC=C + [H] | 388
C-C: [CH]=C + [CH2]C=NCN(C)C | 373
C-N: C=CCC=NC[N]C + [CH3] | 339
C-H: C=C[CH]C=NCN(C)C + [H] | 334
C-H: C=CCC=N[CH]N(C)C + [H] | 324
C-C: [CH2]C=C + [CH]=NCN(C)C | 313
C-N: [CH2]N=CCC=C + C[N]C | 293
C-N: C=CCC=[N] + [CH2]N(C)C | 288